## Conformers, calculated (gas phase, atoms numbered as in the SMILES, hydrogens last, from a machine-learned potential, ±0.1 kcal/mol)

### C#CCCC(=O)O/N=C\CC

conformer	shape	energy above the lowest (kcal/mol)
1	C2-C3-C4-C5 179°; C3-C4-C5-O6 -2°; C4-C5-O7-N8 0°; C5-O7-N8-C9 -177°; N8-C9-C10-C11 -84°	0.00
2	C2-C3-C4-C5 179°; C3-C4-C5-O6 1°; C4-C5-O7-N8 -179°; C5-O7-N8-C9 -177°; N8-C9-C10-C11 -83°	0.71
3	C2-C3-C4-C5 178°; C3-C4-C5-O6 1°; C4-C5-O7-N8 -178°; C5-O7-N8-C9 -177°; N8-C9-C10-C11 125°	0.93
4	C2-C3-C4-C5 -73°; C3-C4-C5-O6 -9°; C4-C5-O7-N8 3°; C5-O7-N8-C9 -177°; N8-C9-C10-C11 -83°	0.95
5	C2-C3-C4-C5 73°; C3-C4-C5-O6 8°; C4-C5-O7-N8 -2°; C5-O7-N8-C9 -179°; N8-C9-C10-C11 -82°	0.95

### CN[C@@H](OC)N1CCC[C@@H]1C(F)(F)F

conformer	shape	energy above the lowest (kcal/mol)
1	C1-N2-C3-O4 69°; N2-C3-O4-C5 -170°; N2-C3-N6-C7 -63°; C9-C10-C11-F12 -52°	0.00
2	C1-N2-C3-O4 63°; N2-C3-O4-C5 59°; N2-C3-N6-C7 -177°; C9-C10-C11-F12 -53°	2.36
3	C1-N2-C3-O4 65°; N2-C3-O4-C5 -116°; N2-C3-N6-C7 175°; C9-C10-C11-F12 -174°	2.67
4	C1-N2-C3-O4 -178°; N2-C3-O4-C5 -75°; N2-C3-N6-C7 -65°; C9-C10-C11-F12 -62°	4.22